## Effects of one substituent, computed (gas phase, 298.15 K, ±2 kJ/mol)

### Bond dissociation enthalpy

| substituent | molecule | product | bond dissociation enthalpy (kJ/mol) |
| --- | --- | --- | --- |
| 2-thienyl | CC(=O)CCSCc1cccs1 | CC(=O)CC[S] + [CH2]c1cccs1 | 254 |
| mercapto | CC(=O)CCSCS | CC(=O)CC[S] + [CH2]S | 283 |
| H | CSCCC(C)=O | [CH3] + CC(=O)CC[S] | 306 |
| dihydroxyboryl | CC(=O)CCSCB(O)O | CC(=O)CC[S] + [CH2]B(O)O | 306 |
| propargyl | C#CCCSCCC(C)=O | C#CC[CH2] + CC(=O)CC[S] | 310 |
| aminomethyl | CC(=O)CCSCCN | CC(=O)CC[S] + [CH2]CN | 314 |
| hydroxymethyl | CC(=O)CCSCCO | CC(=O)CC[S] + [CH2]CO | 317 |

| substituent | molecule | product | bond dissociation enthalpy (kJ/mol) |
| --- | --- | --- | --- |
| ethynyl | C#CCC(CN)c1ccc(C(F)(F)F)cc1 | C#C[CH]C(CN)c1ccc(C(F)(F)F)cc1 + [H] | 372 |
| chloro | NCC(CCl)c1ccc(C(F)(F)F)cc1 | NCC([CH]Cl)c1ccc(C(F)(F)F)cc1 + [H] | 407 |
| ethyl | CCCC(CN)c1ccc(C(F)(F)F)cc1 | CC[CH]C(CN)c1ccc(C(F)(F)F)cc1 + [H] | 414 |
| fluoro | NCC(CF)c1ccc(C(F)(F)F)cc1 | NCC([CH]F)c1ccc(C(F)(F)F)cc1 + [H] | 416 |
| fluoromethyl | NCC(CCF)c1ccc(C(F)(F)F)cc1 | NCC([CH]CF)c1ccc(C(F)(F)F)cc1 + [H] | 420 |
| H | CC(CN)c1ccc(C(F)(F)F)cc1 | [CH2]C(CN)c1ccc(C(F)(F)F)cc1 + [H] | 424 |

### Oxime formation with NO

| substituent | molecule | product | reaction enthalpy (kJ/mol) |
| --- | --- | --- | --- |
| dimethylamino | CC#CCC(=O)CN(C)C | CC#CCC(CN(C)C)=NO + O | -48 |
| methoxymethyl | CC#CCC(=O)CCOC | CC#CCC(CCOC)=NO + O | -47 |
| cyclopropyl | CC#CCC(=O)CC1CC1 | CC#CCC(CC1CC1)=NO + O | -46 |
| H | CC#CCC(C)=O | CC#CCC(C)=NO + O | -46 |
| dihydroxyboryl | CC#CCC(=O)CB(O)O | CC#CCC(CB(O)O)=NO + O | -45 |
| hydroxymethyl | CC#CCC(=O)CCO | CC#CCC(CCO)=NO + O | -40 |
| amino | CC#CCC(=O)CN | CC#CCC(CN)=NO + O | -38 |